Conformers of CC(=O)CCC(=O)C(=O)CBr, computed (isolated molecules, atoms numbered as in the SMILES, hydrogens last, from a machine-learned potential, ±0.004 eV)

conformer,shape,energy above the lowest (eV)
1,C1-C2-C4-C5 169°; C2-C4-C5-C6 57°; C4-C5-C6-O7 55°; C5-C6-C8-O9 -28°; C6-C8-C10-Br11 176°,0.000
2,C1-C2-C4-C5 172°; C2-C4-C5-C6 57°; C4-C5-C6-O7 53°; C5-C6-C8-O9 -27°; C6-C8-C10-Br11 176°,0.001
3,C1-C2-C4-C5 -163°; C2-C4-C5-C6 -45°; C4-C5-C6-O7 148°; C5-C6-C8-O9 -27°; C6-C8-C10-Br11 179°,0.015